Acidities, computed (gas phase, 298.15 K, machine-learned potential, ±0.019 eV)

**COCCC(=O)O**

ion formed	atom	deprotonation enthalpy (eV)
COCCC(=O)[O-]	O	14.896
COC[CH-]C(=O)O	C	15.672

**Oc1nc(C2CC2)co1**

ion formed	atom	deprotonation enthalpy (eV)
[O-]c1nc(C2CC2)co1	O	14.487

**CC(CF)CC#N**

ion formed	atom	deprotonation enthalpy (eV)
CC([CH-]C#N)CF	C	15.944